Calculated deprotonation enthalpies (gas phase, 298.15 K, machine-learned potential, ±0.5 kcal/mol)

COC(=O)C(C)CCC(F)(F)F

| ion formed | atom | deprotonation enthalpy (kcal/mol) |
| --- | --- | --- |
| COC(=O)[C-](C)CCC(F)(F)F | C | 366.5 |

NC(=O)CC(=O)C=C(O)C1CO1

| ion formed | atom | deprotonation enthalpy (kcal/mol) |
| --- | --- | --- |
| NC(=O)CC(=O)C=C([O-])C1CO1 | O | 329.4 |
| NC(=O)[CH-]C(=O)C=C(O)C1CO1 | C | 332.1 |
| [NH-]C(=O)CC(=O)C=C(O)C1CO1 | N | 352.0 |

O=C(O)c1cccc(C(=O)CCO)c1

| ion formed | atom | deprotonation enthalpy (kcal/mol) |
| --- | --- | --- |
| O=C([O-])c1cccc(C(=O)CCO)c1 | O | 331.8 |
| O=C(O)c1cccc(C(=O)[CH-]CO)c1 | C | 347.8 |
| O=C(O)c1cccc(C(=O)CC[O-])c1 | O | 360.8 |

C[Si](C)(C)c1ccc(-c2ccccc2)[nH]1

| ion formed | atom | deprotonation enthalpy (kcal/mol) |
| --- | --- | --- |
| C[Si](C)(C)c1ccc(-c2ccccc2)[n-]1 | N | 346.0 |

N#CCC=N

| ion formed | atom | deprotonation enthalpy (kcal/mol) |
| --- | --- | --- |
| N#C[CH-]C=N | C | 344.2 |

O=C(CCCl)N=CS

| ion formed | atom | deprotonation enthalpy (kcal/mol) |
| --- | --- | --- |
| O=C(CCCl)N=C[S-] | S | 320.2 |

COC(=O)CCC(CC=O)C(=O)O

| ion formed | atom | deprotonation enthalpy (kcal/mol) |
| --- | --- | --- |
| COC(=O)CCC(CC=O)C(=O)[O-] | O | 334.7 |
| COC(=O)[CH-]CC(CC=O)C(=O)O | C | 351.2 |
| COC(=O)CC[C-](CC=O)C(=O)O | C | 355.3 |

OCC(Cl)OC(F)(F)F

| ion formed | atom | deprotonation enthalpy (kcal/mol) |
| --- | --- | --- |
| [O-]CC(Cl)OC(F)(F)F | O | 359.2 |